Calculated positions (bohr), relaxed positions (bohr), forces (hartree/bohr, ±0.00018) and work on the way back, half of force times distance (hartree), a distorted molecule. Atoms in the order of the SMILES, hydrogens last

C=C(C)[C@H]1CC[C@H](CC)C1

28
positions, relaxed positions, forces, work
C 1.144 -5.485 3.263 1.103 -5.528 3.165 0.0155 0.0194 -0.0392 0.0012
C 0.001 -3.307 3.338 0.007 -3.269 3.406 -0.0027 0.0473 0.0366 0.0021
C -1.898 -2.889 5.481 -1.987 -2.788 5.366 -0.0250 0.0817 -0.0847 0.0101
C 0.804 -0.958 1.752 0.657 -1.036 1.776 -0.0803 -0.0397 0.0262 0.0078
C 2.679 -1.410 -0.111 2.711 -1.387 -0.217 0.0236 -0.0297 -0.0987 0.0053
C 2.585 0.985 -1.929 2.382 0.950 -1.868 -0.1212 -0.0371 0.1027 0.0161
C -0.448 1.306 -2.162 -0.496 1.178 -2.186 -0.0063 -0.0682 -0.0379 0.0050
C -1.523 3.877 -2.531 -1.411 3.866 -2.642 -0.0080 0.0187 -0.0376 0.0015
C -0.440 5.108 -4.987 -0.362 5.027 -5.054 0.0163 -0.0427 0.0030 0.0023
C -1.581 -0.059 0.204 -1.614 -0.025 0.235 -0.0074 0.0065 0.0024 0.0003
H 2.455 -5.855 1.847 2.550 -5.884 1.770 0.0258 -0.0059 -0.0214 0.0021
H 0.669 -6.978 4.324 0.571 -7.083 4.379 -0.0201 -0.0501 0.0429 0.0048
H -1.463 -1.223 6.593 -1.442 -1.210 6.581 0.0078 -0.0030 0.0077 0.0000
H -3.729 -2.183 4.457 -3.778 -2.275 4.482 0.0249 -0.0148 0.0188 0.0003
H -2.392 -4.423 6.493 -2.295 -4.443 6.548 -0.0086 -0.0527 0.0355 0.0011
H 1.377 0.502 2.982 1.277 0.484 3.042 0.0045 0.0189 0.0189 0.0002
H 4.588 -1.577 0.479 4.594 -1.577 0.592 0.0164 -0.0093 0.0138 0.0008
H 2.137 -3.347 -1.278 2.320 -3.081 -1.333 0.0153 0.0505 0.0242 0.0075
H 3.349 0.812 -3.569 3.380 0.825 -3.666 0.0556 -0.0092 -0.1014 0.0057
H 3.064 2.554 -0.874 3.101 2.613 -0.871 0.0259 0.0349 0.0189 0.0015
H -1.110 0.014 -3.947 -1.052 0.030 -3.813 0.0179 0.0316 0.0366 0.0032
H -3.665 3.768 -2.733 -3.476 3.874 -2.710 0.0272 0.0027 0.0074 0.0028
H -1.000 5.090 -0.974 -0.878 5.027 -1.015 -0.0041 0.0040 0.0096 -0.0006
H -1.085 6.913 -5.400 -1.122 6.912 -5.375 -0.0206 0.0330 -0.0048 0.0003
H -0.728 3.880 -6.640 -0.837 3.864 -6.688 -0.0084 0.0030 0.0052 0.0003
H 1.613 5.293 -4.996 1.691 5.181 -4.972 0.0028 -0.0017 0.0113 0.0003
H -2.691 1.377 1.262 -2.715 1.345 1.311 0.0053 -0.0113 -0.0013 0.0001
H -2.980 -1.671 -0.257 -2.880 -1.582 -0.241 0.0277 0.0232 0.0054 0.0025

Sum of the work: 0.0846 hartree. Energy above the relaxed shape: 0.0847 hartree